# Geometry, computed (isolated molecules, Å, at the energy minimum)

## CC[C@@H]1C[C@]2(Cl)C[C@@H](C)C[C@@]2(NC(=O)Nc2nnon2)C1, C13H20ClN5O2

Rotational constants (GHz): 0.387, 0.215, 0.179

41
C13H20ClN5O2
H -0.686 -3.577 -0.397
H 2.351 -1.042 1.129
C 0.592 0.835 -1.852
C -1.622 0.908 -3.013
H -1.016 0.443 -0.676
N -2.291 1.125 -4.207
C -0.269 -0.044 1.622
C -0.788 -1.397 1.175
H 2.239 -3.244 -1.248
H 2.010 -1.062 -0.597
H -1.860 1.302 1.071
C 0.770 0.302 0.543
H 1.058 3.981 2.526
C 0.017 2.370 1.527
N -3.514 0.970 -3.971
C -1.046 1.252 1.796
H -1.524 -1.274 0.376
C 0.187 -2.952 -0.601
H -1.266 -1.950 1.979
H 2.014 1.513 1.818
C 1.556 -0.994 0.389
C 1.298 1.651 1.009
H 1.788 2.198 0.207
O 1.784 0.975 -2.027
H -0.364 3.009 0.729
C 0.488 -2.110 0.635
C 0.291 3.237 2.746
H 1.615 -4.528 -0.218
H -0.093 -2.287 -1.424
H 0.861 -2.777 1.414
N -0.272 1.007 -2.957
H -1.487 1.332 2.787
H 0.639 2.626 3.578
C 1.354 -3.836 -1.018
H 0.203 1.243 -3.812
N -0.012 0.520 -0.692
H -0.609 3.765 3.063
H 1.108 -4.423 -1.902
O -3.678 0.654 -2.646
N -2.444 0.619 -2.044
Cl 0.619 -0.336 3.183

## CC[C@@H]1C[C@]2(Cl)C[C@H](C)C[C@@]2(NC(=O)Nc2nnon2)C1, C13H20ClN5O2

Rotational constants (GHz): 0.391, 0.222, 0.186

41
C13H20ClN5O2
N 0.641 -0.274 0.173
C 2.681 -1.169 -1.607
H -3.315 -0.098 -0.426
O 1.060 -2.161 1.388
H -3.988 -2.334 -1.372
C 1.275 -1.429 0.445
H 2.595 1.850 3.107
H -0.665 0.764 3.097
H 0.865 -0.026 2.725
N 2.284 -1.797 -0.474
H -2.362 -0.903 -2.604
C -2.085 -1.345 -1.642
O 2.975 0.122 -3.241
C 0.737 2.072 2.016
H 0.342 2.798 2.726
H 2.652 3.072 1.836
C -2.248 -0.290 -0.552
H -1.028 -1.616 -1.719
H 0.904 0.237 -0.653
H 1.005 2.268 -0.154
C 0.229 2.455 0.593
H -1.348 -1.767 0.843
H -2.240 1.777 -1.356
C -1.550 1.051 -0.934
H 2.739 -2.666 -0.251
C 2.257 2.090 2.100
C -2.928 -2.589 -1.399
H -2.675 -3.061 -0.450
N 3.670 -1.721 -2.404
N 3.833 -0.939 -3.373
H -2.381 -0.579 1.628
C -0.466 0.207 1.025
N 2.239 -0.044 -2.093
C -0.942 1.516 0.376
H 2.689 1.358 1.416
H -0.054 3.502 0.516
C -1.657 -0.725 0.830
H -2.780 -3.326 -2.187
C 0.121 0.674 2.351
H -0.764 0.876 -1.674
Cl -2.315 2.168 1.374